Conformers (calculated, isolated molecules, atoms numbered as in the SMILES, hydrogens last, machine-learned potential, ±0.1 kcal/mol)

N[C@H]1[C@H](CNc2nc(COB(O)O)cs2)CC[C@@H]1F

conformer	shape	relative energy (kcal/mol)
1	H20-N1-C2-C3 176°; C2-C3-C4-N5 61°; C3-C4-N5-C6 -176°; C4-N5-C6-N7 -9°; N7-C8-C9-O10 -71°; hydrogen bond N5-H···N1 2.13 Å; hydrogen bond O13-H···N7 1.85 Å	0.00
2	H20-N1-C2-C3 -64°; C2-C3-C4-N5 62°; C3-C4-N5-C6 -177°; C4-N5-C6-N7 -13°; N7-C8-C9-O10 -72°; hydrogen bond N5-H···N1 2.14 Å	3.44
3	H20-N1-C2-C3 72°; C2-C3-C4-N5 179°; C3-C4-N5-C6 178°; C4-N5-C6-N7 -14°; N7-C8-C9-O10 -80°	5.61
4	H20-N1-C2-C3 -176°; C2-C3-C4-N5 -179°; C3-C4-N5-C6 -71°; C4-N5-C6-N7 -12°; N7-C8-C9-O10 -56°	7.83
5	H20-N1-C2-C3 -65°; C2-C3-C4-N5 175°; C3-C4-N5-C6 172°; C4-N5-C6-N7 159°; N7-C8-C9-O10 179°	9.28

N[C@H]1[C@@H](CNc2nc(COB(O)O)cs2)CC[C@H]1F

conformer	shape	relative energy (kcal/mol)
1	H20-N1-C2-C3 -60°; C2-C3-C4-N5 -49°; C3-C4-N5-C6 -69°; C4-N5-C6-N7 150°; N7-C8-C9-O10 -75°; hydrogen bond O13-H···N7 1.87 Å	0.00
2	H20-N1-C2-C3 -59°; C2-C3-C4-N5 -52°; C3-C4-N5-C6 -69°; C4-N5-C6-N7 153°; N7-C8-C9-O10 80°	2.37
3	H20-N1-C2-C3 -58°; C2-C3-C4-N5 -49°; C3-C4-N5-C6 -69°; C4-N5-C6-N7 152°; N7-C8-C9-O10 -178°	4.79
4	H20-N1-C2-C3 165°; C2-C3-C4-N5 -179°; C3-C4-N5-C6 70°; C4-N5-C6-N7 -155°; N7-C8-C9-O10 178°	7.32
5	H20-N1-C2-C3 -57°; C2-C3-C4-N5 -178°; C3-C4-N5-C6 -173°; C4-N5-C6-N7 -159°; N7-C8-C9-O10 -179°	8.34

N[C@H]1[C@@H](CNc2nc(COB(O)O)cs2)CC[C@@H]1F

conformer	shape	relative energy (kcal/mol)
1	H20-N1-C2-C3 -175°; C2-C3-C4-N5 -59°; C3-C4-N5-C6 178°; C4-N5-C6-N7 -13°; N7-C8-C9-O10 -72°; hydrogen bond O12-H···N7 1.87 Å	0.00
2	H20-N1-C2-C3 81°; C2-C3-C4-N5 174°; C3-C4-N5-C6 -106°; C4-N5-C6-N7 17°; N7-C8-C9-O10 -63°; hydrogen bond O12-H···N7 1.78 Å	0.94
3	H20-N1-C2-C3 -74°; C2-C3-C4-N5 -178°; C3-C4-N5-C6 75°; C4-N5-C6-N7 -160°; N7-C8-C9-O10 73°; hydrogen bond O12-H···N7 1.88 Å	2.72
4	H20-N1-C2-C3 -175°; C2-C3-C4-N5 -63°; C3-C4-N5-C6 -74°; C4-N5-C6-N7 161°; N7-C8-C9-O10 -55°	5.84
5	H20-N1-C2-C3 75°; C2-C3-C4-N5 -176°; C3-C4-N5-C6 -179°; C4-N5-C6-N7 -13°; N7-C8-C9-O10 -71°	8.53

N[C@H]1[C@H]2CN[C@H]2OC[C@H]1F

conformer	shape	relative energy (kcal/mol)
1	H11-N1-C2-C3 52°	0.00
2	H11-N1-C2-C3 -71°	0.08
3	H11-N1-C2-C3 -63°	2.44
4	H11-N1-C2-C3 -178°	2.54
5	H11-N1-C2-C3 -64°	3.90

N[C@H]1[C@H]2CN[C@@H]2OC[C@H]1F

conformer	shape	relative energy (kcal/mol)
1	H11-N1-C2-C3 73°; N1 on C2 axial; C4 on C3 equatorial; N5 on C6 equatorial; F10 on C9 equatorial	0.00
2	H11-N1-C2-C3 -177°; N1 on C2 axial; C4 on C3 equatorial; N5 on C6 equatorial; F10 on C9 equatorial	0.70
3	H11-N1-C2-C3 -43°; N1 on C2 axial; C4 on C3 equatorial; N5 on C6 equatorial; F10 on C9 equatorial	3.76
4	H11-N1-C2-C3 176°	4.42
5	H11-N1-C2-C3 87°	5.90

N[C@H]1[C@H]2CN[C@@H]2OC[C@@H]1F

conformer	shape	relative energy (kcal/mol)
1	H11-N1-C2-C3 175°; N1 on C2 axial; C4 on C3 equatorial; N5 on C6 equatorial; F10 on C9 axial	0.00
2	H11-N1-C2-C3 -62°; N1 on C2 axial; C4 on C3 equatorial; N5 on C6 equatorial; F10 on C9 axial	0.79
3	H11-N1-C2-C3 -175°	2.98
4	H11-N1-C2-C3 -60°	4.19
5	H11-N1-C2-C3 -175°	6.74